Reaction thermochemistry, computed (gas phase, 298.15 K, from a machine-learned potential, ±3 kJ/mol)

reaction	type	heat of reaction (kJ/mol)
CN(C)c1ccnnc1 + O[N+](=O)[O-] -> CN(C)c1ccnnc1[N+](=O)[O-] + O	nitration of the aromatic ring with nitric acid	-96